## Reaction enthalpies from bond strengths (computed, gas phase, 298.15 K, bond dissociation enthalpies in kJ/mol, from a machine-learned potential, ±2 kJ/mol)

NCC(O)C(=O)OCC=O + methane (C) → CC(O)C(=O)OCC=O + methylamine (CN); broken C-C in NCC(O)C(=O)OCC=O 297.8, C-H in methane (C) 438.0; formed C-C in CC(O)C(=O)OCC=O 320.4, C-H in methylamine (CN) 387.8; ΔH 735.8 - 708.2 = 27.6 kJ/mol